**Deprotonation enthalpies (calculated, isolated molecules, 298.15 K, ±0.6 kcal/mol)**

**CC(=O)c1cccc(C(N)=O)c1[N+](=O)[O-]**

ion formed: atom, deprotonation enthalpy (kcal/mol)
CC(=O)c1cccc(C([NH-])=O)c1[N+](=O)[O-]: N, 342.4
[CH2-]C(=O)c1cccc(C(N)=O)c1[N+](=O)[O-]: C, 348.6

**CC(=O)c1cccc(C)c1C**

[CH2-]C(=O)c1cccc(C)c1C: C, 361.8